Bond dissociation enthalpy by substituent, calculated (isolated molecules, 298.15 K, ±0.03 eV)

substituent	molecule	product	bond dissociation enthalpy (eV)
dimethylamino	CN(C)c1ccc(C(N)=O)cc1	CN(C)c1[c]cc(C(N)=O)cc1 + [H]	4.827
methyl	Cc1ccc(C(N)=O)cc1	Cc1[c]cc(C(N)=O)cc1 + [H]	4.885
aminomethyl	NCc1ccc(C(N)=O)cc1	NCc1[c]cc(C(N)=O)cc1 + [H]	4.885
4-nitrophenyl	NC(=O)c1ccc(-c2ccc([N+](=O)[O-])cc2)cc1	NC(=O)c1c[c]c(-c2ccc([N+](=O)[O-])cc2)cc1 + [H]	4.889
benzyl	NC(=O)c1ccc(Cc2ccccc2)cc1	NC(=O)c1c[c]c(Cc2ccccc2)cc1 + [H]	4.891
diazomethyl	[N-]=[N+]=Cc1ccc(C(N)=O)cc1	[N-]=[N+]=Cc1[c]cc(C(N)=O)cc1 + [H]	4.912
cyanomethyl	N#CCc1ccc(C(N)=O)cc1	N#CCc1[c]cc(C(N)=O)cc1 + [H]	4.914
formyl	NC(=O)c1ccc(C=O)cc1	NC(=O)c1c[c]c(C=O)cc1 + [H]	4.923
acetoxy	CC(=O)Oc1ccc(C(N)=O)cc1	CC(=O)Oc1[c]cc(C(N)=O)cc1 + [H]	4.930
methoxycarbonyl	COC(=O)c1ccc(C(N)=O)cc1	COC(=O)c1[c]cc(C(N)=O)cc1 + [H]	4.938
carboxy	NC(=O)c1ccc(C(=O)O)cc1	NC(=O)c1c[c]c(C(=O)O)cc1 + [H]	4.946
trifluoromethyl	NC(=O)c1ccc(C(F)(F)F)cc1	NC(=O)c1c[c]c(C(F)(F)F)cc1 + [H]	4.956
methylsulfonyl	CS(=O)(=O)c1ccc(C(N)=O)cc1	CS(=O)(=O)c1[c]cc(C(N)=O)cc1 + [H]	4.963
chloro	NC(=O)c1ccc(Cl)cc1	NC(=O)c1c[c]c(Cl)cc1 + [H]	4.972
cyano	N#Cc1ccc(C(N)=O)cc1	N#Cc1[c]cc(C(N)=O)cc1 + [H]	4.975
methylsulfonyloxy	CS(=O)(=O)Oc1ccc(C(N)=O)cc1	CS(=O)(=O)Oc1[c]cc(C(N)=O)cc1 + [H]	4.976
phosphonooxy	NC(=O)c1ccc(OP(=O)(O)O)cc1	NC(=O)c1c[c]c(OP(=O)(O)O)cc1 + [H]	4.991

substituent	molecule	product	bond dissociation enthalpy (eV)
methoxycarbonyl	COC(=O)CC(=O)CC(O)c1ccccc1	[CH2]C(=O)CC(=O)OC + O[CH]c1ccccc1	3.082
propynyl	CC#CCC(=O)CC(O)c1ccccc1	[CH2]C(=O)CC#CC + O[CH]c1ccccc1	3.090
amino	NCC(=O)CC(O)c1ccccc1	[CH2]C(=O)CN + O[CH]c1ccccc1	3.108
H	CC(=O)CC(O)c1ccccc1	[CH2]C(C)=O + O[CH]c1ccccc1	3.113
isopropyl	CC(C)CC(=O)CC(O)c1ccccc1	[CH2]C(=O)CC(C)C + O[CH]c1ccccc1	3.121
acetyl	CC(=O)CC(=O)CC(O)c1ccccc1	[CH2]C(=O)CC(C)=O + O[CH]c1ccccc1	3.131
carboxymethyl	O=C(O)CCC(=O)CC(O)c1ccccc1	[CH2]C(=O)CCC(=O)O + O[CH]c1ccccc1	3.132
isopropenyl	C=C(C)CC(=O)CC(O)c1ccccc1	[CH2]C(=O)CC(=C)C + O[CH]c1ccccc1	3.139